## Calculated bond strengths of CC=C=CCC(=O)O (gas phase, 298.15 K, from a machine-learned potential, ±0.02 eV)

bond: radicals formed | bond dissociation enthalpy (eV)
C-C: methyl radical ([CH3]) + [CH]=C=CCC(=O)O | 3.440
C-C: [CH]=C=CC + [CH2]C(=O)O | 3.233
C-C: [CH2]C=C=CC + O=[C]O | 3.441
C-O: CC=C=CC[C]=O + hydroxyl radical ([OH]) | 4.718
C-H: [CH2]C=C=CCC(=O)O + hydrogen atom ([H]) | 3.863
C-H: C[C]=C=CCC(=O)O + hydrogen atom ([H]) | 3.763
C-H: CC=C=[C]CC(=O)O + hydrogen atom ([H]) | 3.881
C-H: CC=C=C[CH]C(=O)O + hydrogen atom ([H]) | 3.555
O-H: CC=C=CCC([O])=O + hydrogen atom ([H]) | 4.750